# Calculated conformers (gas phase, atoms numbered as in the SMILES, hydrogens last, ±0.004 eV)

## S=C(CCCl)OCCCl

| conformer | shape | ΔE (eV) |
| --- | --- | --- |
| 1 | S1-C2-C3-C4 -63°; C2-C3-C4-Cl5 -62°; S1-C2-O6-C7 3°; C2-O6-C7-C8 85°; O6-C7-C8-Cl9 176° | 0.000 |
| 2 | S1-C2-C3-C4 -59°; C2-C3-C4-Cl5 -64°; S1-C2-O6-C7 0°; C2-O6-C7-C8 180°; O6-C7-C8-Cl9 67° | 0.002 |
| 3 | S1-C2-C3-C4 -136°; C2-C3-C4-Cl5 61°; S1-C2-O6-C7 2°; C2-O6-C7-C8 -180°; O6-C7-C8-Cl9 68° | 0.012 |
| 4 | S1-C2-C3-C4 127°; C2-C3-C4-Cl5 -62°; S1-C2-O6-C7 -4°; C2-O6-C7-C8 178°; O6-C7-C8-Cl9 66° | 0.019 |
| 5 | S1-C2-C3-C4 -98°; C2-C3-C4-Cl5 -179°; S1-C2-O6-C7 -2°; C2-O6-C7-C8 -177°; O6-C7-C8-Cl9 66° | 0.037 |

17
S=C(CCCl)OCCCl conformer 1, 0.000 eV
S 1.581 0.065 1.360
C 0.107 0.450 0.779
C -1.169 0.238 1.551
C -1.411 -1.233 1.830
Cl -1.593 -2.149 0.306
O -0.163 0.966 -0.418
C 0.912 1.166 -1.348
C 1.158 -0.122 -2.100
Cl 2.412 0.172 -3.328
H -2.003 0.658 0.991
H -1.084 0.753 2.508
H -0.571 -1.668 2.362
H -2.327 -1.375 2.394
H 1.807 1.488 -0.819
H 0.565 1.946 -2.019
H 0.260 -0.452 -2.611
H 1.518 -0.902 -1.437

17
S=C(CCCl)OCCCl conformer 2, 0.002 eV
S -0.926 -1.858 1.009
C -0.549 -0.677 -0.049
C -0.657 -0.821 -1.545
C 0.192 -1.959 -2.072
Cl 1.927 -1.639 -1.788
O -0.104 0.534 0.267
C 0.066 0.846 1.652
C 0.577 2.256 1.732
Cl -0.649 3.426 1.183
H -1.699 -1.034 -1.789
H -0.369 0.117 -2.016
H -0.046 -2.889 -1.565
H 0.064 -2.072 -3.144
H -0.885 0.726 2.169
H 0.788 0.152 2.085
H 0.817 2.501 2.762
H 1.455 2.390 1.108

17
S=C(CCCl)OCCCl conformer 3, 0.012 eV
S 1.345 -1.660 -1.594
C 0.596 -0.337 -1.017
C 0.741 1.045 -1.596
C 0.927 2.120 -0.544
Cl 2.407 1.826 0.412
O -0.247 -0.310 0.014
C -0.504 -1.533 0.705
C -1.485 -1.228 1.802
Cl -3.081 -0.784 1.145
H -0.176 1.270 -2.150
H 1.570 1.039 -2.298
H 1.039 3.095 -1.007
H 0.100 2.139 0.158
H 0.431 -1.905 1.126
H -0.891 -2.273 0.007
H -1.144 -0.398 2.414
H -1.626 -2.107 2.424

17
S=C(CCCl)OCCCl conformer 4, 0.019 eV
S -2.428 -0.602 0.870
C -1.064 0.228 0.562
C -0.578 1.412 1.353
C 0.852 1.245 1.833
Cl 0.998 -0.156 2.929
O -0.209 -0.023 -0.430
C -0.454 -1.160 -1.259
C 0.616 -1.180 -2.314
Cl 2.226 -1.469 -1.610
H -1.251 1.574 2.190
H -0.613 2.289 0.700
H 1.533 1.068 1.006
H 1.170 2.119 2.393
H -1.439 -1.067 -1.719
H -0.439 -2.060 -0.645
H 0.660 -0.233 -2.843
H 0.421 -1.984 -3.018

## CO[C@](N)(O)C[C@H]1CO1

| conformer | shape | ΔE (eV) |
| --- | --- | --- |
| 1 | C1-O2-C3-N4 64°; O2-C3-N4-H13 174°; O2-C3-O5-H15 86°; O2-C3-C6-C7 -57°; C3-C6-C7-C8 -145° | 0.000 |
| 2 | C1-O2-C3-N4 62°; O2-C3-N4-H13 -168°; O2-C3-O5-H15 -77°; O2-C3-C6-C7 67°; C3-C6-C7-C8 -36°; hydrogen bond O5-H···O9 1.86 Å | 0.002 |
| 3 | C1-O2-C3-N4 171°; O2-C3-N4-H13 91°; O2-C3-O5-H15 123°; O2-C3-C6-C7 -51°; C3-C6-C7-C8 -143°; hydrogen bond N4-H···O9 2.18 Å | 0.025 |
| 4 | C1-O2-C3-N4 56°; O2-C3-N4-H13 -72°; O2-C3-O5-H15 -71°; O2-C3-C6-C7 64°; C3-C6-C7-C8 -40°; hydrogen bond O5-H···O9 1.89 Å | 0.031 |
| 5 | C1-O2-C3-N4 -64°; O2-C3-N4-H13 -61°; O2-C3-O5-H15 -76°; O2-C3-C6-C7 60°; C3-C6-C7-C8 -33°; hydrogen bond O5-H···O9 1.91 Å | 0.052 |

## CO[C@](N)(O)C[C@@H]1CO1

| conformer | shape | ΔE (eV) |
| --- | --- | --- |
| 1 | C1-O2-C3-N4 62°; O2-C3-N4-H13 -168°; O2-C3-O5-H15 -81°; O2-C3-C6-C7 56°; C3-C6-C7-C8 132°; hydrogen bond O5-H···O9 1.96 Å | 0.000 |
| 2 | C1-O2-C3-N4 66°; O2-C3-N4-H13 48°; O2-C3-O5-H15 91°; O2-C3-C6-C7 179°; C3-C6-C7-C8 145° | 0.008 |
| 3 | C1-O2-C3-N4 172°; O2-C3-N4-H13 148°; O2-C3-O5-H15 81°; O2-C3-C6-C7 -178°; C3-C6-C7-C8 143°; hydrogen bond N4-H···O9 2.18 Å | 0.024 |
| 4 | C1-O2-C3-N4 -61°; O2-C3-N4-H13 -76°; O2-C3-O5-H15 -21°; O2-C3-C6-C7 167°; C3-C6-C7-C8 144°; hydrogen bond N4-H···O9 2.19 Å | 0.062 |
| 5 | C1-O2-C3-N4 67°; O2-C3-N4-H13 171°; O2-C3-O5-H15 85°; O2-C3-C6-C7 63°; C3-C6-C7-C8 -96° | 0.087 |

## C#C[C@H]1CC[C@](C#CCCO)([C@H](C)c2cccnn2)O1

| conformer | shape | ΔE (eV) |
| --- | --- | --- |
| 1 | C8-C9-C10-O11 59°; C9-C10-O11-H31 -86°; C5-C6-C12-C13 -54°; C6-C12-C14-C15 77°; hydrogen bond O11-H···N19 2.04 Å | 0.000 |
| 2 | C8-C9-C10-O11 59°; C9-C10-O11-H31 -86°; C5-C6-C12-C13 -55°; C6-C12-C14-C15 76°; hydrogen bond O11-H···N19 2.04 Å | 0.001 |
| 3 | C8-C9-C10-O11 -57°; C9-C10-O11-H31 59°; C5-C6-C12-C13 70°; C6-C12-C14-C15 -87° | 0.017 |
| 4 | C8-C9-C10-O11 60°; C9-C10-O11-H31 -59°; C5-C6-C12-C13 -169°; C6-C12-C14-C15 85° | 0.051 |
| 5 | C8-C9-C10-O11 180°; C9-C10-O11-H31 179°; C5-C6-C12-C13 61°; C6-C12-C14-C15 -87° | 0.182 |

## C#C[C@H]1CC[C@@](C#CCCO)([C@H](C)c2cccnn2)O1

| conformer | shape | ΔE (eV) |
| --- | --- | --- |
| 1 | C8-C9-C10-O11 -59°; C9-C10-O11-H31 88°; C5-C6-C12-C13 -62°; C6-C12-C14-C15 -85°; hydrogen bond O11-H···N19 1.98 Å | 0.000 |
| 2 | C8-C9-C10-O11 59°; C9-C10-O11-H31 -60°; C5-C6-C12-C13 178°; C6-C12-C14-C15 81° | 0.185 |
| 3 | C8-C9-C10-O11 60°; C9-C10-O11-H31 -59°; C5-C6-C12-C13 54°; C6-C12-C14-C15 -107° | 0.186 |
| 4 | C8-C9-C10-O11 -60°; C9-C10-O11-H31 53°; C5-C6-C12-C13 176°; C6-C12-C14-C15 73° | 0.220 |
| 5 | C8-C9-C10-O11 -180°; C9-C10-O11-H31 -79°; C5-C6-C12-C13 -60°; C6-C12-C14-C15 -82° | 0.255 |

## C#C[C@H]1CC[C@@](C#CCCO)([C@@H](C)c2cccnn2)O1

| conformer | shape | ΔE (eV) |
| --- | --- | --- |
| 1 | C8-C9-C10-O11 74°; C9-C10-O11-H31 -100°; C5-C6-C12-C13 58°; C6-C12-C14-C15 -77°; hydrogen bond O11-H···N18 2.05 Å | 0.000 |
| 2 | C8-C9-C10-O11 -60°; C9-C10-O11-H31 54°; C5-C6-C12-C13 67°; C6-C12-C14-C15 -59° | 0.056 |
| 3 | C8-C9-C10-O11 -61°; C9-C10-O11-H31 53°; C5-C6-C12-C13 167°; C6-C12-C14-C15 -90° | 0.066 |
| 4 | C8-C9-C10-O11 180°; C9-C10-O11-H31 180°; C5-C6-C12-C13 -59°; C6-C12-C14-C15 91° | 0.092 |